**Vibrations, calculated (gas phase, harmonic)**

COC(=O)[C@H]1CC[C@H](C(C)=O)CN1, C9H15NO3

Frequencies (harmonic, cm-1): 34, 42, 55, 101, 129, 147, 155, 172, 219, 235, 272, 284, 329, 380, 401, 460, 492, 532, 587, 613, 721, 765, 780, 821, 875, 906, 913, 933, 965, 988, 1018, 1036, 1060, 1087, 1120, 1136, 1169, 1181, 1186, 1206, 1218, 1238, 1272, 1300, 1329, 1335, 1347, 1371, 1382, 1391, 1400, 1417, 1472, 1479, 1484, 1488, 1492, 1497, 1501, 1508, 1509, 1767, 1796, 3018, 3024, 3031, 3041, 3048, 3056, 3068, 3086, 3090, 3097, 3110, 3151, 3162, 3182, 3522
Zero-point energy: 6.521 eV
Entropy at 298.15 K (vibrations below 60 cm^-1 counted as 60): 486.7 J/(mol K)
Rotational constants (GHz): 2.433, 0.344, 0.324

COC(=O)[C@H]1CC[C@H](C(F)(F)F)C[C@@H]1C, C10H15F3O2

Frequencies (harmonic, cm-1): 13, 46, 63, 102, 134, 152, 163, 169, 209, 217, 237, 254, 302, 311, 334, 400, 432, 437, 448, 476, 505, 571, 585, 699, 741, 773, 802, 859, 872, 907, 926, 944, 975, 1005, 1026, 1056, 1075, 1106, 1122, 1126, 1166, 1177, 1185, 1190, 1211, 1222, 1229, 1271, 1286, 1310, 1314, 1320, 1355, 1363, 1375, 1384, 1393, 1413, 1417, 1434, 1479, 1493, 1496, 1499, 1503, 1508, 1511, 1513, 1789, 3025, 3030, 3033, 3036, 3041, 3049, 3052, 3067, 3090, 3092, 3105, 3106, 3118, 3149, 3181
Zero-point energy: 6.730 eV
Entropy at 298.15 K (vibrations below 60 cm^-1 counted as 60): 511.0 J/(mol K)
Rotational constants (GHz): 1.432, 0.272, 0.252

COC(=O)[C@H]1CC[C@@H](C(F)(F)F)C[C@H]1C, C10H15F3O2

Frequencies (harmonic, cm-1): 20, 52, 55, 116, 146, 160, 166, 169, 199, 234, 238, 262, 303, 333, 348, 385, 405, 430, 471, 503, 537, 571, 584, 694, 724, 780, 822, 834, 887, 893, 910, 932, 978, 991, 1022, 1051, 1078, 1114, 1120, 1126, 1157, 1171, 1185, 1188, 1209, 1225, 1233, 1256, 1282, 1306, 1312, 1327, 1355, 1366, 1375, 1388, 1399, 1414, 1423, 1438, 1480, 1494, 1496, 1498, 1504, 1508, 1510, 1518, 1786, 2999, 3034, 3034, 3035, 3052, 3058, 3065, 3067, 3091, 3105, 3108, 3114, 3122, 3146, 3180
Zero-point energy: 6.736 eV
Entropy at 298.15 K (vibrations below 60 cm^-1 counted as 60): 507.2 J/(mol K)
Rotational constants (GHz): 1.062, 0.344, 0.317